Acidities, computed (isolated molecules, 298.15 K, ±0.5 kcal/mol):

C=CNC(S)C(=O)O:

| ion formed | atom | deprotonation enthalpy (kcal/mol) |
| --- | --- | --- |
| C=CNC([S-])C(=O)O | S | 329.0 |
| C=CNC(S)C(=O)[O-] | O | 330.6 |
| C=C[N-]C(S)C(=O)O | N | 346.4 |
| C=CN[C-](S)C(=O)O | C | 353.9 |

CC#CC(NC)C(=O)O:

| ion formed | atom | deprotonation enthalpy (kcal/mol) |
| --- | --- | --- |
| CC#CC(NC)C(=O)[O-] | O | 338.7 |
| CC#C[C-](NC)C(=O)O | C | 353.2 |

CC(=O)C(N)C(=O)O:

| ion formed | atom | deprotonation enthalpy (kcal/mol) |
| --- | --- | --- |
| CC(=O)C(N)C(=O)[O-] | O | 332.4 |
| CC(=O)[C-](N)C(=O)O | C | 333.3 |

CC(=O)OC(N)C(=O)O:

| ion formed | atom | deprotonation enthalpy (kcal/mol) |
| --- | --- | --- |
| CC(=O)OC(N)C(=O)[O-] | O | 335.1 |
| [CH2-]C(=O)OC(N)C(=O)O | C | 359.5 |
| CC(=O)O[C-](N)C(=O)O | C | 363.1 |

CC(C)(C)C(N)C(=O)O:

| ion formed | atom | deprotonation enthalpy (kcal/mol) |
| --- | --- | --- |
| CC(C)(C)C(N)C(=O)[O-] | O | 339.5 |
| CC(C)(C)[C-](N)C(=O)O | C | 369.7 |

CC(C)C(N)C(=O)O:

| ion formed | atom | deprotonation enthalpy (kcal/mol) |
| --- | --- | --- |
| CC(C)C(N)C(=O)[O-] | O | 339.9 |
| CC(C)[C-](N)C(=O)O | C | 368.5 |

CN(C)C(N)C(=O)O:

| ion formed | atom | deprotonation enthalpy (kcal/mol) |
| --- | --- | --- |
| CN(C)C(N)C(=O)[O-] | O | 338.1 |
| CN(C)[C-](N)C(=O)O | C | 367.4 |

COC(N)C(=O)O:

| ion formed | atom | deprotonation enthalpy (kcal/mol) |
| --- | --- | --- |
| COC(N)C(=O)[O-] | O | 337.7 |
| CO[C-](N)C(=O)O | C | 371.3 |